Isomers (computed, gas phase, 298.15 K)

**C16H30N2S (±3 kJ/mol)**

isomer,enthalpy above the lowest of these (kJ/mol)
CN(C1CCCCCC1)[C@@H]1CC[C@H]2NCSC[C@@H]2C1,0
C1CCCC(NC[C@@H]2CN[C@@H]3CCSCC[C@@H]23)CC1,5

**C9H10O2S (±0.9 kJ/mol)**

isomer,enthalpy above the lowest of these (kJ/mol)
CS(=O)(=O)[C@@H]1C=CC2=CC=C[C@H]21,8
CS(=O)(=O)[C@@H]1C=CC2=CC=C[C@@H]21,0

**C11H19N5O2 (±1.2 kJ/mol)**

isomer,enthalpy above the lowest of these (kJ/mol)
CN[C@@H](N[C@@H]1CCO[C@@H](C(N)=O)C1)n1cccn1,18
CN[C@@H](N[C@H]1CCO[C@@H](C(N)=O)C1)n1cccn1,4
CN[C@@H](N[C@@H]1CCO[C@H](C(N)=O)C1)n1cccn1,0
CN[C@@H](N[C@H]1CCO[C@H](C(N)=O)C1)n1cccn1,13